## Acidities (calculated, gas phase, 298.15 K, ±0.02 eV)

### CC(=O)CC(O)C(O)CBr

| ion formed | atom | deprotonation enthalpy (eV) |
| --- | --- | --- |
| CC(=O)[CH-]C(O)C(O)CBr | C | 14.906 |
| [CH2-]C(=O)CC(O)C(O)CBr | C | 15.005 |
| CC(=O)CC(O)C([O-])CBr | O | 15.060 |
| CC(=O)CC([O-])C(O)CBr | O | 15.407 |

### CC(=O)CC(O)C(O)c1ccncc1

| ion formed | atom | deprotonation enthalpy (eV) |
| --- | --- | --- |
| CC(=O)[CH-]C(O)C(O)c1ccncc1 | C | 14.872 |
| [CH2-]C(=O)CC(O)C(O)c1ccncc1 | C | 14.957 |
| CC(=O)CC([O-])C(O)c1ccncc1 | O | 15.050 |
| CC(=O)CC(O)C([O-])c1ccncc1 | O | 15.140 |

### CC(=O)CCC(O)C(C)O

| ion formed | atom | deprotonation enthalpy (eV) |
| --- | --- | --- |
| CC(=O)[CH-]CC(O)C(C)O | C | 15.110 |
| [CH2-]C(=O)CCC(O)C(C)O | C | 15.156 |
| CC(=O)CCC([O-])C(C)O | O | 15.566 |
| CC(=O)CCC(O)C(C)[O-] | O | 15.569 |